Reaction energies (calculated, isolated molecules, 298.15 K, ±0.03 eV)

reaction                                                                                   type                                             reaction enthalpy (eV)
C=Cc1snnc1F + C=CC=C (1,3-butadiene) = Fc1nnsc1C1CC=CCC1                                   Diels-Alder reaction with 1,3-butadiene          -1.680
C=Cc1snnc1F + Br (hydrogen bromide) = CC(Br)c1snnc1F                                       addition of hydrogen bromide to the C=C bond     -0.624
C=Cc1snnc1F + Br (hydrogen bromide) = Fc1nnsc1CCBr                                         addition of hydrogen bromide to the C=C bond     -0.623
C=Cc1snnc1F + O (water) = OCCc1snnc1F                                                      addition of water to the C=C bond                -0.345
C=Cn1c(Cl)cnc1N + Cl (hydrogen chloride) = CC(Cl)n1c(Cl)cnc1N                              addition of hydrogen chloride to the C=C bond    -0.687
C=Cn1c(Cl)cnc1N + ClCl (chlorine) = C=Cn1c(N)nc(Cl)c1Cl + Cl (hydrogen chloride)           chlorination of the aromatic ring                -1.184
C=Cn1c(Cl)cnc1N + BrBr (bromine) = Nc1ncc(Cl)n1C(Br)CBr                                    addition of bromine to the C=C bond              -1.165
C=Cn1c(Cl)cnc1N + O[N+](=O)[O-] (nitric acid) = C=Cn1c(N)nc([N+](=O)[O-])c1Cl + O (water)  nitration of the aromatic ring with nitric acid  -1.125